# Vibrations of CC(C)(CC(=O)C1CCCC1)c1ccc(O)cc1O[C@@H]1CCSN1, C19H27NO3S, computed (gas phase, harmonic)

Frequencies (harmonic, cm-1): 11, 21, 34, 42, 49, 61, 62, 76, 102, 116, 159, 177, 196, 204, 221, 229, 241, 256, 284, 296, 313, 324, 339, 344, 356, 369, 411, 416, 448, 470, 503, 504, 526, 540, 593, 598, 610, 636, 638, 661, 680, 697, 709, 742, 749, 760, 781, 809, 832, 838, 847, 870, 876, 891, 920, 922, 926, 936, 942, 950, 960, 964, 978, 986, 1011, 1024, 1033, 1040, 1048, 1068, 1073, 1080, 1104, 1126, 1150, 1169, 1174, 1187, 1194, 1198, 1203, 1213, 1225, 1232, 1237, 1264, 1293, 1296, 1298, 1309, 1314, 1318, 1326, 1332, 1344, 1346, 1350, 1354, 1354, 1376, 1397, 1402, 1409, 1422, 1477, 1480, 1483, 1485, 1491, 1492, 1494, 1499, 1500, 1511, 1514, 1526, 1544, 1644, 1666, 1747, 3032, 3035, 3037, 3042, 3049, 3054, 3055, 3058, 3060, 3071, 3087, 3094, 3098, 3106, 3109, 3110, 3119, 3122, 3123, 3135, 3135, 3158, 3176, 3226, 3236, 3508, 3844
Zero-point energy: 1146.8 kJ/mol
Entropy at 298.15 K (vibrations below 60 cm^-1 counted as 60): 674.2 J/(mol K)
Rotational constants (GHz): 0.234, 0.210, 0.177